Calculated positions (Å), relaxed molecules. Atoms in no particular order

O1: at (0.617, -0.365, 1.956)
C2: at (-0.140, -0.592, -0.978)
H3: at (3.428, -2.069, 2.085)
H4: at (0.409, -2.599, -1.118)
H5: at (-3.267, 1.742, -0.928)
H6: at (3.225, -0.418, 2.694)
H7: at (0.771, 1.512, -2.180)
C8: at (-1.018, 2.013, -2.320)
N9: at (1.571, -1.706, 0.392)
C10: at (0.574, -1.663, -0.608)
H11: at (-0.833, 2.576, -0.323)
H12: at (2.344, -1.736, 3.452)
H13: at (2.331, -2.344, 0.235)
C14: at (-1.076, 1.638, -0.833)
O15: at (-1.957, 2.430, -2.937)
N16: at (-0.001, 0.712, -0.505)
O17: at (0.200, 1.898, -2.866)
H18: at (-0.872, -0.735, -1.761)
C19: at (-2.710, 0.323, 0.528)
H20: at (-1.913, -0.193, 1.047)
H21: at (-3.725, 0.083, 0.802)
H22: at (0.251, 0.723, 0.479)
C23: at (2.716, -1.360, 2.502)
C24: at (-2.463, 1.227, -0.418)
C25: at (1.536, -1.095, 1.604)

SMILES: C=C[C@@H](N/C=C\NC(C)=O)C(=O)O

---

H1: at (-0.106, -1.723, 2.586)
C2: at (-2.390, 1.563, -1.283)
H3: at (-0.028, 1.840, -2.193)
H4: at (-1.177, -0.001, -0.447)
H5: at (-2.056, 1.337, -3.349)
C6: at (1.465, -3.152, 1.245)
H7: at (0.773, 2.164, 1.609)
C8: at (-1.074, 1.029, -0.804)
C9: at (1.330, -1.836, 1.010)
H10: at (-3.072, 1.869, -0.500)
C11: at (2.131, -1.178, -0.076)
C12: at (0.379, -1.096, 1.845)
C13: at (-2.729, 1.658, -2.566)
H14: at (-3.692, 2.048, -2.859)
H15: at (2.144, -3.759, 0.663)
H16: at (1.242, 1.082, 0.301)
H17: at (2.789, -0.410, 0.333)
H18: at (2.751, -1.918, -0.578)
C19: at (0.440, 1.337, 0.986)
O20: at (-0.673, 1.862, 0.253)
H21: at (-0.744, 0.474, 2.582)
H22: at (0.895, -3.643, 2.022)
H23: at (1.492, -0.704, -0.821)
C24: at (0.009, 0.196, 1.852)
O25: at (-0.099, 0.959, -1.812)

SMILES: C=C[C@@H](O)OC/C=C\C(=C)C